Isomers of C14H17F3N2O4S, computed (isolated molecules, 298.15 K, machine-learned potential, ±0.3 kcal/mol):

isomer                                                  enthalpy above the lowest of these (kcal/mol)
CC(=O)c1cnccc1S(=O)(=O)[C@@]1(N)CCC[C@H](OC(F)(F)F)C1   0.0
CC(=O)c1cnccc1S(=O)(=O)[C@@]1(N)CCC[C@@H](OC(F)(F)F)C1  0.2